**Enthalpies of isomers (computed, isolated molecules, 298.15 K)**

C19H26O2 (±0.9 kcal/mol):

isomer,ΔH relative to the lowest isomer listed (kcal/mol)
CCO[C@H]1CO[C@@H](C#Cc2cc(C)cc(C(C)(C)C)c2)C1,41.4
CC[C@H](CC(=O)Oc1ccccc1)[C@@]12CCCC[C@@H]1CC2,0.0

C17H29NS3 (±0.3 kcal/mol):

isomer,ΔH relative to the lowest isomer listed (kcal/mol)
C1C[C@H]2CS[C@H](CN[C@@H]3CCSC[C@@H]4SCC[C@H]34)C[C@H]2C1,3.3
C1C[C@H]2CS[C@H](CN[C@@H]3CCSC[C@@H]4SCC[C@@H]34)C[C@@H]2C1,0.7
C1C[C@H]2CS[C@H](CN[C@@H]3CCSC[C@H]4SCC[C@@H]34)C[C@@H]2C1,0.0
C1C[C@H]2CS[C@@H](CN[C@H]3CCSC[C@H]4SCC[C@H]43)C[C@@H]2C1,0.0

C11H15N3O3 (±0.7 kcal/mol):

isomer,ΔH relative to the lowest isomer listed (kcal/mol)
CO/C(Cc1ccc([N+](=O)[O-])cc1)=N/CCN,103.9
CC(=O)[C@H]1CCC[C@@H](C(=O)Cn2cncn2)O1,47.0
CC(C)(C)CC(=O)Nc1cncnc1C(=O)O,0.0

C8H6N2O2S (±0.6 kcal/mol):

isomer,ΔH relative to the lowest isomer listed (kcal/mol)
O=[N+]([O-])c1ccc(CN=C=S)cc1,95.1
COC(=O)c1nccc2scnc12,25.5
O=c1cc(-c2cccs2)[nH]c(=O)[nH]1,0.0

C10H10O3 (±0.6 kcal/mol):

isomer,ΔH relative to the lowest isomer listed (kcal/mol)
C#CCCC(=O)[C@H](O)c1ccco1,72.3
COC(=O)c1ccc([C@H]2CO2)cc1,34.3
O=CCC(=O)COc1ccccc1,33.4
O=C(O)Cc1ccc([C@H]2CO2)cc1,26.3
C=C(COc1ccccc1)C(=O)O,21.1
O=C(O)CC(=O)Cc1ccccc1,0.0

C18H30N4O2 (±0.3 kcal/mol):

isomer,ΔH relative to the lowest isomer listed (kcal/mol)
COCC(C)(C)c1ncc([C@H](O)[C@H]2CCNC[C@@H]3CCN[C@H]32)cn1,5.8
COCC(C)(C)c1ncc([C@H](O)[C@H]2CCNC[C@@H]3CCN[C@@H]32)cn1,2.8
COCC(C)(C)c1ncc([C@H](O)[C@H]2CCNC[C@H]3CCN[C@@H]32)cn1,2.1
COCC(C)(C)c1ncc([C@H](O)[C@H]2CCNC[C@H]3CCN[C@H]32)cn1,0.0